**Enthalpies of homolysis of C=CC(O)Br (calculated, gas phase, 298.15 K, ±0.4 kcal/mol)**

bond  radicals formed                      enthalpy of homolysis (kcal/mol)
C-C   [CH]=C (vinyl radical) + O[CH]Br     98.2
C-O   C=C[CH]Br + [OH] (hydroxyl radical)  82.3
C-Br  C=C[CH]O + [Br] (bromine atom)       53.4
C-H   [CH]=CC(O)Br + [H] (hydrogen atom)   112.1
C-H   C=[C]C(O)Br + [H] (hydrogen atom)    108.3
C-H   C=C[C](O)Br + [H] (hydrogen atom)    84.0
O-H   C=CC([O])Br + [H] (hydrogen atom)    106.8